**Calculated dissociation curves (isolated molecules, molecules kept rigid in the shapes that they have in contact, zero with the same shapes far apart, machine-learned potential, ±0.004 eV)**

**O=C1C[C@@H]1[SiH3] and methane (C), C···C**

distance (Å),interaction energy (eV)
3.08,-0.022
3.28,-0.058
3.48,-0.065
3.68,-0.061
3.88,-0.052
4.18,-0.038
4.48,-0.027
4.98,-0.015
5.48,-0.009
6.48,-0.003
7.48,-0.002
9.48,0.000

**CCCC1CC1 and acetone (CC(C)=O), C···C**

distance (Å),interaction energy (eV)
3.09,-0.072
3.29,-0.144
3.49,-0.160
3.69,-0.151
3.89,-0.132
4.19,-0.101
4.49,-0.075
4.99,-0.044
5.49,-0.026
6.49,-0.010
7.49,-0.005
9.49,-0.001

**ClC(Cl)Br and formamide (NC=O), Cl···H**

distance (Å),interaction energy (eV)
2.21,-0.119
2.41,-0.269
2.61,-0.303
2.81,-0.285
3.01,-0.249
3.31,-0.191
3.61,-0.142
4.11,-0.088
4.61,-0.057
5.61,-0.027
6.61,-0.014
8.61,-0.006